Enthalpies of isomers (computed, isolated molecules, 298.15 K)

C12H16O (±1 kJ/mol):

isomer: relative enthalpy (kJ/mol)
COC/C=C/CCc1ccccc1: 0
COC/C=C\CCc1ccccc1: 4

C9H17BrN2O4S3 (±1.2 kJ/mol):

CS(=O)(=O)[C@@H]1NC[C@H]2NCCC[C@]2(S(=O)(=O)CBr)S1: 0
CS(=O)(=O)[C@@H]1NC[C@@H]2NCCC[C@]2(S(=O)(=O)CBr)S1: 3
CS(=O)(=O)[C@@H]1NC[C@H]2NCCC[C@@]2(S(=O)(=O)CBr)S1: 12
CS(=O)(=O)[C@@H]1NC[C@@H]2NCCC[C@@]2(S(=O)(=O)CBr)S1: 16

C7H9NO2S (±0.9 kJ/mol):

C#CC/C=N\OC(=O)CSC: 0
C#CC/C=N/OC(=O)CSC: 1

C12H20O4 (±1.1 kJ/mol):

CO[C@@H]1CC[C@@H]2COCC[C@H]2[C@H](C(=O)O)C1: 0
CO[C@@H]1CC[C@@H]2COCC[C@H]2[C@@H](C(=O)O)C1: 1
CO[C@@H]1CC[C@@H]2COCC[C@@H]2[C@H](C(=O)O)C1: 10
CO[C@@H]1CC[C@@H]2COCC[C@@H]2[C@@H](C(=O)O)C1: 14

C8H12O3 (±0.9 kJ/mol):

COC(=O)CO/C=C/C1CC1: 0
COC(=O)CO/C=C\C1CC1: 1

C9H12O3 (±2 kJ/mol):

C=CCCC(=O)/C=C(\O)C(C)=O: 0
O=C(O)C/C=C\C(=O)CC1CC1: 11
C=CC/C=C/C(=O)COC(C)=O: 21
O=CCC(=O)/C=C(\O)C1CCC1: 33
C=CCCC(=O)/C=C(\O)[C@@H]1CO1: 114
CC#CCC(=O)/C=C(\O)COC: 146

C10H12N6O4S (±1.3 kJ/mol):

O=S(=O)(Nc1nnn[nH]1)c1cc(/C=N\O)ccc1CCO: 0
O=S(=O)(Nc1nnn[nH]1)c1cc(/C=N/O)ccc1CCO: 3

C9H11NO2 (±0.9 kJ/mol):

OC/C=C(\O)Cc1ccncc1: 0
OC/C=C(/O)Cc1ccncc1: 15